# Conformers of O=CN(Cc1ccc(F)cc1)CC1CCC1, calculated (isolated molecules, atoms numbered as in the SMILES, hydrogens last, from a machine-learned potential, ±0.4 kJ/mol)

{"conformer": "1", "shape": "O1-C2-N3-C4 -2°; C2-N3-C4-C5 96°; N3-C4-C5-C6 -57°; C2-N3-C12-C13 -100°; N3-C12-C13-C14 168°", "energy_above_the_lowest_kj_per_mol": 0.0}
{"conformer": "2", "shape": "O1-C2-N3-C4 -2°; C2-N3-C4-C5 -99°; N3-C4-C5-C6 -109°; C2-N3-C12-C13 -113°; N3-C12-C13-C14 67°", "energy_above_the_lowest_kj_per_mol": 1.9}
{"conformer": "3", "shape": "O1-C2-N3-C4 2°; C2-N3-C4-C5 100°; N3-C4-C5-C6 -63°; C2-N3-C12-C13 113°; N3-C12-C13-C14 78°", "energy_above_the_lowest_kj_per_mol": 2.8}
{"conformer": "4", "shape": "O1-C2-N3-C4 -2°; C2-N3-C4-C5 -105°; N3-C4-C5-C6 -114°; C2-N3-C12-C13 -116°; N3-C12-C13-C14 69°", "energy_above_the_lowest_kj_per_mol": 3.4}
{"conformer": "5", "shape": "O1-C2-N3-C4 -179°; C2-N3-C4-C5 -118°; N3-C4-C5-C6 50°; C2-N3-C12-C13 -101°; N3-C12-C13-C14 172°", "energy_above_the_lowest_kj_per_mol": 4.0}